## Conformers, calculated (gas phase, atoms numbered as in the SMILES, hydrogens last, ±0.004 eV)

### C=CO[C@H](/C=C\C1CC1)CCl

| conformer | shape | energy above the lowest (eV) |
| --- | --- | --- |
| 1 | C1-C2-O3-C4 1°; C2-O3-C4-C5 -77°; O3-C4-C5-C6 135°; C5-C6-C7-C8 152°; O3-C4-C10-Cl11 -172° | 0.000 |
| 2 | C1-C2-O3-C4 0°; C2-O3-C4-C5 -76°; O3-C4-C5-C6 135°; C5-C6-C7-C8 149°; O3-C4-C10-Cl11 66° | 0.050 |
| 3 | C1-C2-O3-C4 5°; C2-O3-C4-C5 -75°; O3-C4-C5-C6 -39°; C5-C6-C7-C8 145°; O3-C4-C10-Cl11 -66° | 0.058 |
| 4 | C1-C2-O3-C4 -178°; C2-O3-C4-C5 -69°; O3-C4-C5-C6 132°; C5-C6-C7-C8 -146°; O3-C4-C10-Cl11 -172° | 0.063 |
| 5 | C1-C2-O3-C4 3°; C2-O3-C4-C5 -72°; O3-C4-C5-C6 -41°; C5-C6-C7-C8 147°; O3-C4-C10-Cl11 -173° | 0.076 |

### C=CO[C@H](/C=C/C1CC1)CO

| conformer | shape | energy above the lowest (eV) |
| --- | --- | --- |
| 1 | C1-C2-O3-C4 1°; C2-O3-C4-C5 -77°; O3-C4-C5-C6 135°; C5-C6-C7-C8 19°; O3-C4-C10-O11 -59° | 0.000 |
| 2 | C1-C2-O3-C4 -1°; C2-O3-C4-C5 -76°; O3-C4-C5-C6 128°; C5-C6-C7-C8 91°; O3-C4-C10-O11 59° | 0.044 |
| 3 | C1-C2-O3-C4 7°; C2-O3-C4-C5 -81°; O3-C4-C5-C6 -7°; C5-C6-C7-C8 -92°; O3-C4-C10-O11 60° | 0.082 |
| 4 | C1-C2-O3-C4 -1°; C2-O3-C4-C5 -152°; O3-C4-C5-C6 -123°; C5-C6-C7-C8 -36°; O3-C4-C10-O11 56° | 0.163 |
| 5 | C1-C2-O3-C4 -162°; C2-O3-C4-C5 -155°; O3-C4-C5-C6 -124°; C5-C6-C7-C8 -34°; O3-C4-C10-O11 57° | 0.182 |